**Computed bonds broken and formed (gas phase, 298.15 K, bond dissociation enthalpies in kcal/mol, ±0.4 kcal/mol)**

C=C[SiH2]OCCl + C → CCl + C=C[SiH2]OC; broken Cl-C in C=C[SiH2]OCCl 82.5, C-H in C 104.7; formed Cl-C in CCl 83.6, C-H in C=C[SiH2]OC 96.7; ΔH 187.2 - 180.3 = 6.9 kcal/mol

CC#C[SiH2]OC + [H][H] → C#CC + CO[SiH3]; broken C-Si in CC#C[SiH2]OC 131.4, H-H in [H][H] 104.1; formed C-H in C#CC 133.4, Si-H in CO[SiH3] 92.7; ΔH 235.5 - 226.1 = 9.4 kcal/mol